Distorted molecules, calculated positions (bohr) and forces (hartree/bohr, ±0.00018). Atoms in the order of the SMILES, hydrogens last

## CP(C)COC(=S)Cc1ccc(Cl)cc1

Energy above the relaxed shape: 0.2308 hartree

atom  x (bohr)  y (bohr)  z (bohr)  Fx (hartree/bohr)  Fy (hartree/bohr)  Fz (hartree/bohr)
C1    1.791     3.582     -1.652    0.0262             -0.0309            0.0917
P2    -0.657    3.855     -3.804    -0.0395            0.0400             -0.0626
C3    -0.955    0.854     -5.527    0.1286             0.0071             0.1835
C4    -3.564    3.836     -1.932    0.1064             -0.0430            0.0651
O5    -3.532    1.525     -0.292    0.0136             0.0079             0.0189
C6    -2.772    1.698     2.275     -0.0716            -0.0814            -0.1445
S7    -2.459    3.983     3.784     0.0336             0.1647             0.0955
C8    -2.958    -0.760    3.217     -0.0096            -0.0763            0.1221
C9    -0.569    -2.059    2.778     0.0834             -0.0716            -0.0519
C10   1.853     -1.528    4.106     -0.0435            -0.1876            -0.2097
C11   4.148     -2.626    3.227     -0.0704            0.0102             -0.0048
C12   4.146     -4.209    1.132     0.0340             0.0156             0.0400
Cl13  6.970     -5.363    0.095     0.0145             -0.0051            -0.0061
C14   2.039     -4.875    -0.065    -0.0858            -0.0046            -0.0551
C15   -0.409    -3.907    0.508     0.0886             0.0671             0.1182
H16   1.951     5.438     -0.288    -0.0126            -0.0521            -0.0288
H17   1.703     1.476     -0.502    0.0013             0.0616             -0.0198
H18   3.657     3.516     -2.454    0.0041             0.0005             -0.0152
H19   -1.013    -0.510    -3.885    -0.0048            0.0024             -0.0221
H20   -2.310    0.695     -6.576    -0.1553            -0.0119            -0.1162
H21   0.732     0.526     -6.415    0.0424             -0.0075            -0.0274
H22   -5.190    3.583     -2.733    -0.0900            -0.0056            -0.0633
H23   -3.570    5.377     -0.711    -0.0016            0.0319             0.0194
H24   -3.160    -0.787    5.557     0.0063             0.0122             -0.0568
H25   -4.625    -1.915    2.856     0.0024             0.0060             -0.0207
H26   1.893     -0.302    5.251     0.0055             0.1686             0.1683
H27   5.725     -1.928    4.107     0.0432             0.0057             0.0160
H28   2.156     -5.847    -1.885    0.0042             -0.0056            0.0102
H29   -2.084    -4.024    -0.358    -0.0537            -0.0185            -0.0440

## C=C[C@@H](O/C=C/C(N)=O)c1ccc([N+](=O)[O-])cc1

Energy above the relaxed shape: 0.1048 hartree

atom  x (bohr)  y (bohr)  z (bohr)  Fx (hartree/bohr)  Fy (hartree/bohr)  Fz (hartree/bohr)
C1    -4.062    5.119     3.652     0.0004             0.0006             -0.0001
C2    -2.292    4.774     1.901     -0.0002            0.0006             -0.0002
C3    -2.020    2.365     0.442     -0.0008            -0.0027            0.0035
O4    -2.169    3.026     -2.167    0.0003             -0.0115            0.0054
C5    -2.566    1.139     -3.823    0.0114             0.2138             -0.0584
C6    -2.794    -1.102    -3.918    0.0165             -0.2159            0.2239
C7    -3.204    -3.035    -5.535    -0.0150            -0.0346            -0.0818
N8    -3.256    -5.546    -4.943    0.0023             0.0109             0.0113
O9    -3.568    -2.286    -7.680    -0.0083            -0.0137            -0.0382
C10   0.455     1.076     1.073     0.0002             0.0000             0.0001
C11   0.604     -0.423    3.234     -0.0002            -0.0001            0.0007
C12   2.859     -1.569    3.915     -0.0004            -0.0002            0.0007
C13   4.958     -1.182    2.397     0.0003             0.0000             -0.0007
N14   7.353     -2.400    3.091     -0.0001            0.0001             -0.0001
O15   9.181     -2.013    1.734     0.0001             -0.0001            0.0002
O16   7.369     -3.728    4.981     0.0000             0.0002             -0.0002
C17   4.872     0.301     0.241     -0.0001            -0.0003            0.0006
C18   2.598     1.435     -0.412    -0.0008            0.0003             -0.0008
H19   -5.439    3.667     4.066     -0.0003            -0.0002            0.0001
H20   -4.181    6.860     4.713     0.0001             -0.0004            -0.0002
H21   -0.916    6.232     1.479     -0.0001            -0.0001            0.0001
H22   -3.591    1.104     0.906     0.0009             0.0001             0.0006
H23   -2.776    1.835     -5.733    0.0016             0.0229             -0.0048
H24   -2.475    -2.148    -1.502    -0.0088            0.0269             -0.0616
H25   -2.631    -6.167    -3.270    0.0001             0.0004             0.0015
H26   -3.373    -6.774    -6.383    0.0001             0.0029             -0.0011
H27   -1.057    -0.691    4.398     0.0003             0.0000             -0.0003
H28   3.017     -2.742    5.576     -0.0002            0.0003             -0.0004
H29   6.552     0.542     -0.886    0.0004             0.0001             -0.0002
H30   2.478     2.582     -2.098    0.0002             -0.0001            0.0004